Geometry (calculated, isolated molecules, Å, at the energy minimum):

30
C10H15ClO4
H -1.187 0.105 2.226
C 0.573 -0.004 0.099
C 1.769 -2.401 1.617
O -0.579 2.046 -2.745
C -0.067 3.128 -3.532
Cl -1.548 2.416 0.560
H 3.390 -3.431 2.520
C 2.616 -2.730 2.809
H -0.584 -0.316 -1.688
H 0.817 0.813 0.780
H 3.063 -1.817 3.197
O 1.368 2.044 -1.626
C -2.339 -0.188 0.426
H -3.270 0.164 0.866
C 0.261 1.608 -1.793
H -2.396 1.198 -1.231
C -0.081 -1.130 0.879
O 0.782 -1.549 1.952
H -2.590 -1.010 -0.252
H 0.119 3.992 -2.901
H -0.837 3.344 -4.263
O 1.934 -2.832 0.504
H 0.859 2.835 -4.020
H -1.836 -1.521 2.047
H 1.996 -3.154 3.596
C -0.372 0.497 -0.984
C -1.387 -0.689 1.506
H -0.244 -1.987 0.223
C -1.730 0.917 -0.422
H 1.500 -0.349 -0.354
SMILES: COC(=O)[C@H]1C[C@@H](OC(C)=O)CC[C@H]1Cl

30
C10H15ClO4
H -0.397 1.073 1.610
C -2.476 -0.441 0.555
H 0.241 5.002 0.207
C -2.041 0.983 0.218
H 3.097 -4.207 -0.029
H 2.958 -3.220 -1.512
H 0.173 0.338 -1.288
H 1.332 0.304 0.049
C -1.626 -1.447 -0.196
C 0.678 -2.220 -0.726
O 1.584 -2.877 0.005
O 0.557 -2.344 -1.919
H -3.525 -0.592 0.307
H -2.635 1.704 0.778
C 2.415 -3.769 -0.748
H 1.922 4.872 0.797
H 1.806 -4.534 -1.221
C -0.573 1.167 0.537
C -0.146 -1.271 0.111
H -2.368 -0.623 1.627
C 1.150 4.406 0.197
H -2.197 1.184 -0.844
O 1.537 2.447 1.540
H 1.484 4.330 -0.836
H 0.030 -1.485 1.166
O -0.225 2.506 0.141
C 0.874 3.029 0.721
H -1.779 -1.370 -1.272
Cl -2.134 -3.112 0.242
C 0.285 0.166 -0.215
SMILES: COC(=O)[C@H]1C[C@@H](OC(C)=O)CC[C@@H]1Cl